Vibrations of COCNC(=O)CBr, C4H8BrNO2, computed (isolated molecules, harmonic)

Harmonic vibrations (cm^-1): 26, 73, 84, 119, 157, 217, 282, 361, 390, 484, 562, 622, 647, 711, 893, 901, 953, 1087, 1119, 1174, 1182, 1184, 1233, 1250, 1283, 1353, 1429, 1451, 1482, 1499, 1502, 1514, 1569, 1745, 3022, 3065, 3087, 3119, 3141, 3153, 3188, 3616
Zero-point energy: 335 kJ/mol
Entropy at 298.15 K (vibrations below 60 cm^-1 counted as 60): 412.5 J/(mol K)
Rotational constants (GHz): 2.620, 0.619, 0.556